# Bond strengths (computed, isolated molecules, 298.15 K, ±0.5 kcal/mol)

## COC(=O)OC[SiH3]

bond	radicals formed	bond dissociation enthalpy (kcal/mol)
C-O	methoxy radical, C[O] + O=[C]OC[SiH3]	102.3
C-H	[CH2]OC(=O)OC[SiH3] + hydrogen atom, [H]	99.9
C-O	CO[C]=O + [O]C[SiH3]	94.8
C-H	COC(=O)O[CH][SiH3] + hydrogen atom, [H]	93.6
Si-H	COC(=O)OC[SiH2] + hydrogen atom, [H]	92.8
C-O	methyl radical, [CH3] + [O]C(=O)OC[SiH3]	87.9
C-O	COC([O])=O + [CH2][SiH3]	82.5
C-Si	[CH2]OC(=O)OC + [SiH3]	81.7

## COCCOC(=O)OC

bond	radicals formed	bond dissociation enthalpy (kcal/mol)
C-O	COCCO[C]=O + methoxy radical, C[O]	102.0
C-O	COCC[O] + CO[C]=O	102.0
C-H	[CH2]OC(=O)OCCOC + hydrogen atom, [H]	99.7
C-H	COC[CH]OC(=O)OC + hydrogen atom, [H]	98.9
C-H	[CH2]OCCOC(=O)OC + hydrogen atom, [H]	97.0
C-H	CO[CH]COC(=O)OC + hydrogen atom, [H]	93.7
C-O	[CH2]COC + COC([O])=O	89.6
C-O	COCCOC([O])=O + methyl radical, [CH3]	87.9
C-C	[CH2]OC + [CH2]OC(=O)OC	86.1
C-O	methoxy radical, C[O] + [CH2]COC(=O)OC	85.8
C-O	methyl radical, [CH3] + COC(=O)OCC[O]	84.1

## COCOC(=O)OC

bond	radicals formed	bond dissociation enthalpy (kcal/mol)
C-O	COCO[C]=O + methoxy radical, C[O]	101.0
C-H	[CH2]OC(=O)OCOC + hydrogen atom, [H]	99.2
C-O	COC[O] + CO[C]=O	98.8
C-H	[CH2]OCOC(=O)OC + hydrogen atom, [H]	98.3
C-H	CO[CH]OC(=O)OC + hydrogen atom, [H]	98.0
C-O	[CH2]OC + COC([O])=O	89.8
C-O	methoxy radical, C[O] + [CH2]OC(=O)OC	89.0
C-O	COCOC([O])=O + methyl radical, [CH3]	87.3
C-O	methyl radical, [CH3] + COC(=O)OC[O]	82.3

## NCCOC(=O)OCF

bond	radicals formed	bond dissociation enthalpy (kcal/mol)
C-F	[CH2]OC(=O)OCCN + fluorine atom, [F]	115.6
C-O	NCC[O] + O=[C]OCF	103.0
C-H	NCCOC(=O)O[CH]F + hydrogen atom, [H]	102.5
N-H	[NH]CCOC(=O)OCF + hydrogen atom, [H]	100.9
C-H	NC[CH]OC(=O)OCF + hydrogen atom, [H]	99.5
C-O	NCCO[C]=O + [O]CF	97.1
C-O	NCCOC([O])=O + [CH2]F	94.4
C-O	[CH2]CN + [O]C(=O)OCF	92.6
C-H	N[CH]COC(=O)OCF + hydrogen atom, [H]	91.6
C-N	amino radical, [NH2] + [CH2]COC(=O)OCF	87.4
C-C	[CH2]N + [CH2]OC(=O)OCF	84.2

## NCOC(=O)OCF

bond	radicals formed	bond dissociation enthalpy (kcal/mol)
C-F	[CH2]OC(=O)OCN + fluorine atom, [F]	114.1
N-H	[NH]COC(=O)OCF + hydrogen atom, [H]	104.0
C-O	NC[O] + O=[C]OCF	102.5
C-H	NCOC(=O)O[CH]F + hydrogen atom, [H]	102.1
C-H	N[CH]OC(=O)OCF + hydrogen atom, [H]	97.5
C-O	NCO[C]=O + [O]CF	96.2
C-O	NCOC([O])=O + [CH2]F	94.4
C-N	amino radical, [NH2] + [CH2]OC(=O)OCF	92.0
C-O	[CH2]N + [O]C(=O)OCF	89.6

## O=C(OCS)OCCl

bond	radicals formed	bond dissociation enthalpy (kcal/mol)
C-O	O=[C]OCCl + [O]CS	102.2
C-H	O=C(O[CH]Cl)OCS + hydrogen atom, [H]	99.3
C-O	O=[C]OCS + [O]CCl	99.2
C-H	O=C(O[CH]S)OCCl + hydrogen atom, [H]	97.6
S-H	O=C(OC[S])OCCl + hydrogen atom, [H]	87.9
C-O	[O]C(=O)OCS + [CH2]Cl	87.4
C-O	[O]C(=O)OCCl + [CH2]S	84.9
C-Cl	[CH2]OC(=O)OCS + chlorine atom, [Cl]	82.8
C-S	[CH2]OC(=O)OCCl + sulfanyl radical, [SH]	75.2

## C#CCCOC=O

bond	radicals formed	bond dissociation enthalpy (kcal/mol)
C-H	[C]#CCCOC=O + hydrogen atom, [H]	133.5
C-C	[C]#C + [CH2]COC=O	125.4
C-O	C#CCC[O] + formyl radical, [CH]=O	99.4
C-H	C#CC[CH]OC=O + hydrogen atom, [H]	99.3
C-H	C#CCCO[C]=O + hydrogen atom, [H]	99.2
C-O	C#CC[CH2] + [O]C=O	92.3
C-H	C#C[CH]COC=O + hydrogen atom, [H]	90.0
C-C	C#C[CH2] + [CH2]OC=O	78.3

## CC(=O)COC=O

bond	radicals formed	bond dissociation enthalpy (kcal/mol)
C-H	CC(=O)CO[C]=O + hydrogen atom, [H]	100.3
C-O	CC(=O)C[O] + formyl radical, [CH]=O	98.6
C-H	[CH2]C(=O)COC=O + hydrogen atom, [H]	96.8
C-H	CC(=O)[CH]OC=O + hydrogen atom, [H]	90.2
C-C	methyl radical, [CH3] + O=[C]COC=O	85.6
C-O	[CH2]C(C)=O + [O]C=O	84.0
C-C	acetyl radical, C[C]=O + [CH2]OC=O	81.4